Computed conformers of CN(C)[C@H]1CCC[C@H]2CSCC[C@H]21 (gas phase, atoms numbered as in the SMILES, hydrogens last, ±0.4 kJ/mol):

conformer: shape | energy above the lowest (kJ/mol)
- 1: C1-N2-C4-C5 56° | 0.00
- 2: C1-N2-C4-C5 17°; N2 on C4 axial; C9 on C8 axial; C12 on C13 equatorial; C7 on C8 equatorial; C4 on C13 axial | 11.52
- 3: C1-N2-C4-C5 96° | 11.58
- 4: C1-N2-C4-C5 179° | 13.68
- 5: C1-N2-C4-C5 93° | 14.99